**Conformers, calculated (isolated molecules, atoms numbered as in the SMILES, hydrogens last, machine-learned potential, ±0.1 kcal/mol)**

CO[C@@H]1CO[C@@H](c2ccccc2)C1

conformer: shape, ΔE (kcal/mol)
- 1: C1-O2-C3-C4 -167°; O5-C6-C7-C8 -161°, 0.00
- 2: C1-O2-C3-C4 -79°; O5-C6-C7-C8 15°, 0.38
- 3: C1-O2-C3-C4 -175°; O5-C6-C7-C8 174°, 1.35
- 4: C1-O2-C3-C4 -173°; O5-C6-C7-C8 12°, 1.43
- 5: C1-O2-C3-C4 -73°; O5-C6-C7-C8 -175°, 1.79

CO[C@@H]1CO[C@H](c2ccccc2)C1

- 1: C1-O2-C3-C4 -78°; O5-C6-C7-C8 135°, 0.00
- 2: C1-O2-C3-C4 -175°; O5-C6-C7-C8 163°, 0.76
- 3: C1-O2-C3-C4 53°; O5-C6-C7-C8 156°, 1.03
- 4: C1-O2-C3-C4 54°; O5-C6-C7-C8 178°, 1.09
- 5: C1-O2-C3-C4 -72°; O5-C6-C7-C8 -13°, 1.16

COO[C@@H]1C[C@@H](C#N)CO1

- 1: C1-O2-O3-C4 117°; O2-O3-C4-C5 53°, 0.00
- 2: C1-O2-O3-C4 -113°; O2-O3-C4-C5 -175°, 0.14
- 3: C1-O2-O3-C4 120°; O2-O3-C4-C5 180°, 1.16
- 4: C1-O2-O3-C4 -120°; O2-O3-C4-C5 -71°, 1.93

COO[C@@H]1C[C@H](CO)CO1

- 1: C1-O2-O3-C4 -110°; O2-O3-C4-C5 -178°; C5-C6-C7-O8 -69°; C6-C7-O8-H20 41°; hydrogen bond O8-H···O3 1.97 Å, 0.00
- 2: C1-O2-O3-C4 -109°; O2-O3-C4-C5 -174°; C5-C6-C7-O8 -178°; C6-C7-O8-H20 174°, 0.71
- 3: C1-O2-O3-C4 -111°; O2-O3-C4-C5 -173°; C5-C6-C7-O8 65°; C6-C7-O8-H20 -178°, 1.23
- 4: C1-O2-O3-C4 -112°; O2-O3-C4-C5 -173°; C5-C6-C7-O8 -58°; C6-C7-O8-H20 177°, 1.52
- 5: C1-O2-O3-C4 111°; O2-O3-C4-C5 -179°; C5-C6-C7-O8 -179°; C6-C7-O8-H20 172°, 2.09

COO[C@@H]1C[C@@H](O)CO1

- 1: C1-O2-O3-C4 -112°; O2-O3-C4-C5 -173°; C5-C6-O7-H17 65°, 0.00
- 2: C1-O2-O3-C4 116°; O2-O3-C4-C5 56°; C5-C6-O7-H17 67°, 1.11
- 3: C1-O2-O3-C4 113°; O2-O3-C4-C5 -176°; C5-C6-O7-H17 66°, 1.25
- 4: C1-O2-O3-C4 -110°; O2-O3-C4-C5 -173°; C5-C6-O7-H17 -62°, 1.37
- 5: C1-O2-O3-C4 -109°; O2-O3-C4-C5 -174°; C5-C6-O7-H17 -73°, 1.89

COO[C@@H]1C[C@H](O)CO1

- 1: C1-O2-O3-C4 113°; O2-O3-C4-C5 56°; C5-C6-O7-H17 -38°; hydrogen bond O7-H···O2 1.91 Å, 0.00
- 2: C1-O2-O3-C4 -111°; O2-O3-C4-C5 -177°; C5-C6-O7-H17 -47°; hydrogen bond O7-H···O3 2.11 Å, 0.01
- 3: C1-O2-O3-C4 120°; O2-O3-C4-C5 180°; C5-C6-O7-H17 -51°; hydrogen bond O7-H···O3 2.12 Å, 1.09
- 4: C1-O2-O3-C4 138°; O2-O3-C4-C5 -74°; C5-C6-O7-H17 -51°; hydrogen bond O7-H···O3 2.12 Å, 2.56
- 5: C1-O2-O3-C4 -109°; O2-O3-C4-C5 -174°; C5-C6-O7-H17 69°, 2.76